# Bonds broken and formed, calculated (isolated molecules, 298.15 K, bond dissociation enthalpies in kJ/mol, ±2 kJ/mol)

NCc1nccc(C(N)=O)n1 + CCl (chloromethane) -> CCc1nccc(C(N)=O)n1 + NCl: ΔH 75.2 kJ/mol
  broken: C-N in NCc1nccc(C(N)=O)n1 318.5, C-Cl in CCl (chloromethane) 349.7
  formed: C-C in CCc1nccc(C(N)=O)n1 336.6, N-Cl in NCl 256.4

NCc1nccc(Cc2ccccc2)n1 + OO (hydrogen peroxide) -> O (water) + NCc1nc(O)cc(Cc2ccccc2)n1: ΔH -327.4 kJ/mol
  broken: H-C in NCc1nccc(Cc2ccccc2)n1 445.6, O-O in OO (hydrogen peroxide) 209.5
  formed: H-O in O (water) 496.4, C-O in NCc1nc(O)cc(Cc2ccccc2)n1 486.1

Nc1ccnc(C(=O)O)n1 + C (methane) -> CC(=O)O (acetic acid) + Nc1ccncn1: ΔH 10.5 kJ/mol
  broken: C-C in Nc1ccnc(C(=O)O)n1 417.9, C-H in C (methane) 438.0
  formed: C-C in CC(=O)O (acetic acid) 392.3, C-H in Nc1ccncn1 453.1